## Calculated bond dissociation enthalpy by substituent (gas phase, 298.15 K, from a machine-learned potential, ±0.02 eV)

substituent	molecule	product	bond dissociation enthalpy (eV)
hydroxymethyl	NC(=O)c1ccc(CO)s1	NC(=O)c1c[c]c(CO)s1 + [H]	5.015
trifluoromethoxy	NC(=O)c1ccc(OC(F)(F)F)s1	NC(=O)c1c[c]c(OC(F)(F)F)s1 + [H]	5.083
aminomethyl	NCc1ccc(C(N)=O)s1	NCc1[c]cc(C(N)=O)s1 + [H]	5.009
ethynyl	C#Cc1ccc(C(N)=O)s1	C#Cc1[c]cc(C(N)=O)s1 + [H]	5.055
methyl	Cc1ccc(C(N)=O)s1	Cc1[c]cc(C(N)=O)s1 + [H]	5.004
trifluoromethyl	NC(=O)c1ccc(C(F)(F)F)s1	NC(=O)c1c[c]c(C(F)(F)F)s1 + [H]	5.073
cyclopropyl	NC(=O)c1ccc(C2CC2)s1	NC(=O)c1c[c]c(C2CC2)s1 + [H]	4.999
H	2-carbamoylthiophene, NC(=O)c1cccs1	NC(=O)c1c[c]cs1 + [H]	5.012
cyano	N#Cc1ccc(C(N)=O)s1	N#Cc1[c]cc(C(N)=O)s1 + [H]	5.077
acetoxy	CC(=O)Oc1ccc(C(N)=O)s1	CC(=O)Oc1[c]cc(C(N)=O)s1 + [H]	5.037
chloro	NC(=O)c1ccc(Cl)s1	NC(=O)c1c[c]c(Cl)s1 + [H]	5.079